## Bonds broken and formed (calculated, isolated molecules, 298.15 K, bond dissociation enthalpies in kcal/mol, ±0.5 kcal/mol)

CC(=O)c1ccc(CO)cn1 + methane, C → CCc1ccc(C(C)=O)nc1 + water, O
Broken: C-O in CC(=O)c1ccc(CO)cn1 80.2, C-H in methane, C 104.7
Formed: C-C in CCc1ccc(C(C)=O)nc1 77.1, O-H in water, O 118.6
ΔH = 184.9 - 195.7 = -10.8 kcal/mol

CC(=O)c1ccc(CO)nc1 + hydrogen, [H][H] → O=Cc1ccc(CO)nc1 + methane, C
Broken: C-C in CC(=O)c1ccc(CO)nc1 85.8, H-H in hydrogen, [H][H] 104.1
Formed: C-H in O=Cc1ccc(CO)nc1 91.3, C-H in methane, C 104.7
ΔH = 189.9 - 196.0 = -6.1 kcal/mol